Bond dissociation enthalpies (calculated, gas phase, 298.15 K, ±2 kJ/mol)

**CC(=O)OC(C)C**

bond	radicals formed	bond dissociation enthalpy (kJ/mol)
C-H	[CH2]C(C)OC(C)=O + hydrogen atom, [H]	430.4
C-O	acetyl radical, C[C]=O + CC(C)[O]	423.5
C-H	C[C](C)OC(C)=O + hydrogen atom, [H]	415.4
C-H	[CH2]C(=O)OC(C)C + hydrogen atom, [H]	412.1
C-C	methyl radical, [CH3] + CC(C)O[C]=O	391.4
C-O	CC([O])=O + isopropyl radical, C[CH]C	377.8
C-C	C[CH]OC(C)=O + methyl radical, [CH3]	375.0

**CCCOC(=O)c1cccc(C(C)=O)c1**

bond	radicals formed	bond dissociation enthalpy (kJ/mol)
C-H	CCCOC(=O)c1[c]ccc(C(C)=O)c1 + hydrogen atom, [H]	476.2
C-H	CCCOC(=O)c1[c]c(C(C)=O)ccc1 + hydrogen atom, [H]	473.4
C-H	CCCOC(=O)c1c[c]cc(C(C)=O)c1 + hydrogen atom, [H]	472.7
C-H	CCCOC(=O)c1cc[c]c(C(C)=O)c1 + hydrogen atom, [H]	470.2
C-C	CCCO[C]=O + CC(=O)c1c[c]ccc1	450.3
C-H	[CH2]CCOC(=O)c1cccc(C(C)=O)c1 + hydrogen atom, [H]	426.4
C-O	CCC[O] + CC(=O)c1cccc([C]=O)c1	423.0
C-H	C[CH]COC(=O)c1cccc(C(C)=O)c1 + hydrogen atom, [H]	416.2
C-C	CCCOC(=O)c1c[c]ccc1 + acetyl radical, C[C]=O	410.7
C-H	CC[CH]OC(=O)c1cccc(C(C)=O)c1 + hydrogen atom, [H]	410.5
C-H	[CH2]C(=O)c1cccc(C(=O)OCCC)c1 + hydrogen atom, [H]	404.1
C-C	methyl radical, [CH3] + [CH2]COC(=O)c1cccc(C(C)=O)c1	380.6
C-O	[CH2]CC + CC(=O)c1cccc(C([O])=O)c1	379.1
C-C	ethyl radical, [CH2]C + [CH2]OC(=O)c1cccc(C(C)=O)c1	374.0
C-C	CCCOC(=O)c1cccc([C]=O)c1 + methyl radical, [CH3]	357.9

**CSc1cccc(C=CCNC(C)=O)c1**

bond	radicals formed	bond dissociation enthalpy (kJ/mol)
C-C	CSc1c[c]ccc1 + [CH]=CCNC(C)=O	490.7
C-H	CSc1cc[c]c(C=CCNC(C)=O)c1 + hydrogen atom, [H]	474.8
C-H	CSc1[c]ccc(C=CCNC(C)=O)c1 + hydrogen atom, [H]	473.7
C-H	CSc1c[c]cc(C=CCNC(C)=O)c1 + hydrogen atom, [H]	470.8
C-H	CSc1[c]c(C=CCNC(C)=O)ccc1 + hydrogen atom, [H]	469.2
N-H	CSc1cccc(C=CC[N]C(C)=O)c1 + hydrogen atom, [H]	452.1
C-H	CSc1cccc(C=[C]CNC(C)=O)c1 + hydrogen atom, [H]	451.9
C-H	CSc1cccc([C]=CCNC(C)=O)c1 + hydrogen atom, [H]	421.5
C-H	[CH2]C(=O)NCC=Cc1cccc(SC)c1 + hydrogen atom, [H]	414.9
C-N	CSc1cccc(C=CC[NH])c1 + acetyl radical, C[C]=O	410.0
C-C	[CH]=Cc1cccc(SC)c1 + [CH2]NC(C)=O	397.4
C-H	[CH2]Sc1cccc(C=CCNC(C)=O)c1 + hydrogen atom, [H]	395.8
C-C	CSc1cccc(C=CCN[C]=O)c1 + methyl radical, [CH3]	371.2
C-S	C[S] + CC(=O)NCC=Cc1c[c]ccc1	364.2
C-H	CSc1cccc(C=C[CH]NC(C)=O)c1 + hydrogen atom, [H]	323.2
C-N	[CH2]C=Cc1cccc(SC)c1 + CC([NH])=O	321.8
C-S	methyl radical, [CH3] + CC(=O)NCC=Cc1cccc([S])c1	284.3

**O=[N+]([O-])c1cccnc1Cl**

bond	radicals formed	bond dissociation enthalpy (kJ/mol)
C-H	O=[N+]([O-])c1[c]ccnc1Cl + hydrogen atom, [H]	482.5
C-H	O=[N+]([O-])c1c[c]cnc1Cl + hydrogen atom, [H]	481.0
C-H	O=[N+]([O-])c1cc[c]nc1Cl + hydrogen atom, [H]	455.9
C-Cl	O=[N+]([O-])c1[c]nccc1 + chlorine atom, [Cl]	368.8
C-N	O=[N+][O-] + Clc1[c]cccn1	277.6

**CC(CS)CCl**

bond	radicals formed	bond dissociation enthalpy (kJ/mol)
C-H	[CH2]C(CS)CCl + hydrogen atom, [H]	427.1
C-H	CC([CH]Cl)CS + hydrogen atom, [H]	410.7
C-H	CC([CH]S)CCl + hydrogen atom, [H]	399.0
C-H	C[C](CS)CCl + hydrogen atom, [H]	396.9
C-C	methyl radical, [CH3] + SC[CH]CCl	367.4
C-C	C[CH]CS + [CH2]Cl	364.4
S-H	CC(C[S])CCl + hydrogen atom, [H]	364.2
C-Cl	[CH2]C(C)CS + chlorine atom, [Cl]	360.6
C-C	C[CH]CCl + [CH2]S	341.9
C-S	[CH2]C(C)CCl + sulfanyl radical, [SH]	316.8

**O=CC=CC=Cc1ccc(Cl)cc1**

bond	radicals formed	bond dissociation enthalpy (kJ/mol)
C-C	[CH]=CC=O + [CH]=Cc1ccc(Cl)cc1	499.7
C-C	[CH]=CC=CC=O + Clc1cc[c]cc1	498.7
C-H	O=CC=CC=Cc1c[c]c(Cl)cc1 + hydrogen atom, [H]	479.2
C-H	O=C[C]=CC=Cc1ccc(Cl)cc1 + hydrogen atom, [H]	474.5
C-H	O=CC=CC=Cc1[c]cc(Cl)cc1 + hydrogen atom, [H]	470.0
C-H	O=CC=CC=[C]c1ccc(Cl)cc1 + hydrogen atom, [H]	441.6
C-H	O=CC=C[C]=Cc1ccc(Cl)cc1 + hydrogen atom, [H]	423.5
C-C	formyl radical, [CH]=O + [CH]=CC=Cc1ccc(Cl)cc1	414.8
C-H	O=CC=[C]C=Cc1ccc(Cl)cc1 + hydrogen atom, [H]	412.5
C-Cl	O=CC=CC=Cc1cc[c]cc1 + chlorine atom, [Cl]	406.1
C-H	O=[C]C=CC=Cc1ccc(Cl)cc1 + hydrogen atom, [H]	378.0